Relaxed molecules, calculated positions (Å). Atoms in the order of the SMILES, hydrogens last

Clc1ccc([C@H]2[C@H]3C=CC=C[C@H]32)cc1

Double bonds: C8=C9, C10=C11
Aromatic bonds: C2:C3, C2:C14, C3:C4, C4:C5, C5:C13, C13:C14

Angles: Cl1–C2–C3 119°, Cl1–C2–C14 119°, C3–C2–C14 121°, C2–C3–C4 119°, C3–C4–C5 121°, C4–C5–C6 121°, C4–C5–C13 119°, C6–C5–C13 121°, C5–C6–C7 122°, C5–C6–C12 122°, C7–C6–C12 62°, C6–C7–C8 121°, C6–C7–C12 59°, C8–C7–C12 116°, C7–C8–C9 122°, C8–C9–C10 121°, C9–C10–C11 121°, C10–C11–C12 122°, C6–C12–C7 59°, C6–C12–C11 121°, C7–C12–C11 116°, C5–C13–C14 121°, C2–C14–C13 119°

Cl1: at (1.646, 1.326, -4.389)
C2: at (1.388, 0.873, -2.735)
C3: at (1.430, -0.468, -2.382)
C4: at (1.220, -0.823, -1.055)
C5: at (0.975, 0.145, -0.081)
C6: at (0.825, -0.238, 1.348)
C7: at (-0.351, 0.205, 2.182)
C8: at (-1.493, 0.890, 1.565)
C9: at (-2.239, 0.315, 0.602)
C10: at (-2.061, -1.078, 0.248)
C11: at (-1.145, -1.845, 0.870)
C12: at (-0.162, -1.284, 1.803)
C13: at (0.937, 1.484, -0.466)
C14: at (1.145, 1.858, -1.788)
H15: at (1.622, -1.217, -3.135)
H16: at (1.244, -1.866, -0.772)
H17: at (1.757, -0.260, 1.900)
H18: at (-0.115, 0.493, 3.197)
H19: at (-1.740, 1.880, 1.923)
H20: at (-3.053, 0.865, 0.153)
H21: at (-2.749, -1.526, -0.456)
H22: at (-1.131, -2.915, 0.704)
H23: at (0.196, -1.950, 2.576)
H24: at (0.737, 2.245, 0.277)
H25: at (1.117, 2.896, -2.085)

FCc1cccc(-c2cccs2)c1

Aromatic bonds: C3:C4, C3:C13, C4:C5, C5:C6, C6:C7, C7:C13, C8:C9, C8:S12, C9:C10, C10:C11, C11:S12

Angles: F1–C2–C3 111°, C2–C3–C4 119°, C2–C3–C13 121°, C4–C3–C13 120°, C3–C4–C5 120°, C4–C5–C6 120°, C5–C6–C7 120°, C6–C7–C8 121°, C6–C7–C13 119°, C8–C7–C13 120°, C7–C8–C9 128°, C7–C8–S12 121°, C9–C8–S12 110°, C8–C9–C10 113°, C9–C10–C11 112°, C10–C11–S12 112°, C8–S12–C11 92°, C3–C13–C7 121°

F1: at (-3.633, -0.020, -0.171)
C2: at (-3.211, 0.049, 1.144)
C3: at (-1.714, 0.109, 1.234)
C4: at (-1.120, 0.314, 2.480)
C5: at (0.262, 0.350, 2.588)
C6: at (1.059, 0.195, 1.460)
C7: at (0.477, -0.011, 0.208)
C8: at (1.298, -0.167, -0.996)
C9: at (0.959, 0.109, -2.297)
C10: at (2.009, -0.154, -3.214)
C11: at (3.131, -0.631, -2.599)
S12: at (2.914, -0.762, -0.907)
C13: at (-0.919, -0.059, 0.110)
H14: at (-3.596, -0.833, 1.656)
H15: at (-3.661, 0.938, 1.588)
H16: at (-1.736, 0.445, 3.359)
H17: at (0.725, 0.514, 3.551)
H18: at (2.136, 0.251, 1.549)
H19: at (-0.003, 0.510, -2.580)
H20: at (1.938, 0.006, -4.279)
H21: at (4.068, -0.914, -3.047)
H22: at (-1.386, -0.239, -0.846)

COCC(=O)SCO

Double bond: C4=O5

Angles: C1–O2–C3 112°, O2–C3–C4 114°, C3–C4–O5 122°, C3–C4–S6 115°, O5–C4–S6 124°, C4–S6–C7 96°, S6–C7–O8 114°

C1: at (-0.480, -1.799, 1.723)
O2: at (-0.004, -2.065, 0.414)
C3: at (1.082, -1.256, 0.066)
C4: at (0.679, 0.114, -0.457)
O5: at (1.480, 1.018, -0.560)
S6: at (-1.017, 0.253, -0.920)
C7: at (-0.907, 1.974, -1.526)
O8: at (-0.629, 2.905, -0.530)
H9: at (-0.816, -0.764, 1.824)
H10: at (-1.321, -2.464, 1.892)
H11: at (0.298, -1.999, 2.462)
H12: at (1.620, -1.752, -0.743)
H13: at (1.775, -1.105, 0.898)
H14: at (-1.889, 2.194, -1.935)
H15: at (-0.162, 1.980, -2.320)
H16: at (0.292, 2.764, -0.286)